Bonds broken and formed, computed (isolated molecules, 298.15 K, bond dissociation enthalpies in kcal/mol, from a machine-learned potential, ±0.6 kcal/mol)

CSc1nc(C#N)cc(OC(C)=O)n1 + F → CC(=O)F + CSc1nc(O)cc(C#N)n1; broken C-O in CSc1nc(C#N)cc(OC(C)=O)n1 85.2, F-H in F 136.3; formed C-F in CC(=O)F 121.7, O-H in CSc1nc(O)cc(C#N)n1 103.8; ΔH 221.5 - 225.5 = -4.0 kcal/mol

CSc1nc(C(=O)O)cc(C(C)C)n1 + Cl → O=C(O)Cl + CSc1nccc(C(C)C)n1; broken C-C in CSc1nc(C(=O)O)cc(C(C)C)n1 100.7, Cl-H in Cl 103.0; formed C-Cl in O=C(O)Cl 84.1, C-H in CSc1nccc(C(C)C)n1 106.5; ΔH 203.7 - 190.6 = 13.1 kcal/mol

CSc1nc(CO)cc(-c2ccccc2)n1 + ClCl → Cl + CSc1nc(CO)c(Cl)c(-c2ccccc2)n1; broken H-C in CSc1nc(CO)cc(-c2ccccc2)n1 113.8, Cl-Cl in ClCl 57.8; formed H-Cl in Cl 103.0, C-Cl in CSc1nc(CO)c(Cl)c(-c2ccccc2)n1 94.0; ΔH 171.6 - 197.0 = -25.4 kcal/mol